## Computed bonds broken and formed (gas phase, 298.15 K, bond dissociation enthalpies in kcal/mol, from a machine-learned potential, ±0.5 kcal/mol)

CC(=O)C(O)C(=O)OCO + hydrogen peroxide, OO -> methanol, CO + O=C(O)C(O)C(=O)OCO
Broken: C-C in CC(=O)C(O)C(=O)OCO 87.1, O-O in hydrogen peroxide, OO 50.1
Formed: C-O in methanol, CO 91.8, C-O in O=C(O)C(O)C(=O)OCO 108.7
ΔH = 137.2 - 200.5 = -63.3 kcal/mol